**Conformers (computed, gas phase, atoms numbered as in the SMILES, hydrogens last, ±0.4 kJ/mol)**

N#CN1C[C@@H]1CO

conformer: shape | ΔE (kJ/mol)
- 1: C4-C5-C6-O7 -14°; C5-C6-O7-H13 -84° | 0.00
- 2: C4-C5-C6-O7 -155°; C5-C6-O7-H13 162° | 11.93
- 3: C4-C5-C6-O7 94°; C5-C6-O7-H13 -69° | 14.11
- 4: C4-C5-C6-O7 -7°; C5-C6-O7-H13 80° | 19.41

C=C[C@@H](OC/C=C/C(=O)O)[Si](C)(C)C

- 1: C1-C2-C3-O4 -16°; C2-C3-O4-C5 -77°; C3-O4-C5-C6 171°; O4-C5-C6-C7 -3°; C6-C7-C8-O9 0° | 0.00
- 2: C1-C2-C3-O4 -17°; C2-C3-O4-C5 -75°; C3-O4-C5-C6 -84°; O4-C5-C6-C7 -4°; C6-C7-C8-O9 0° | 1.19
- 3: C1-C2-C3-O4 -17°; C2-C3-O4-C5 -77°; C3-O4-C5-C6 172°; O4-C5-C6-C7 -3°; C6-C7-C8-O9 -180° | 1.62
- 4: C1-C2-C3-O4 -16°; C2-C3-O4-C5 -78°; C3-O4-C5-C6 173°; O4-C5-C6-C7 127°; C6-C7-C8-O9 180° | 7.01
- 5: C1-C2-C3-O4 138°; C2-C3-O4-C5 -68°; C3-O4-C5-C6 177°; O4-C5-C6-C7 128°; C6-C7-C8-O9 -1° | 7.62